Distorted molecules, computed positions (Å), displacements from the relaxed shape (Å), forces (eV/Å, ±0.009) and work on the way back, half of force times distance (eV). Atoms in the order of the SMILES, hydrogens last

CCSC(=O)CCC(C)=O

22
positions, displacements, forces, work
C -3.000 -1.107 -1.071 0.000 0.000 0.000 0.179 -0.131 -0.128 0.000
C -2.350 -0.242 -2.136 0.000 0.000 0.000 2.538 -1.627 -1.626 0.000
S -1.612 1.260 -1.456 0.000 0.000 0.000 0.023 -0.180 -0.091 0.000
C -0.101 0.580 -0.837 0.000 0.000 0.000 0.026 -0.061 0.021 0.000
O 0.201 -0.584 -0.959 0.000 0.000 0.000 0.016 0.065 0.019 0.000
C 0.792 1.601 -0.165 0.000 0.000 0.000 0.019 0.025 -0.027 0.000
C 1.917 0.921 0.586 0.000 0.000 0.000 0.013 0.006 0.018 0.000
C 1.404 0.092 1.746 0.000 0.000 0.000 -0.015 0.000 0.039 0.000
C 2.350 -0.937 2.302 0.000 0.000 0.000 -0.020 0.005 -0.040 0.000
O 0.292 0.258 2.197 0.000 0.000 0.000 0.031 -0.004 -0.016 0.000
H -3.435 -1.997 -1.529 0.000 0.000 0.000 0.001 0.015 0.011 0.000
H -2.261 -1.424 -0.339 0.000 0.000 0.000 -0.009 -0.005 0.019 0.000
H -3.789 -0.563 -0.555 0.000 0.000 0.000 0.000 0.055 -0.016 0.000
H -3.073 0.105 -2.872 0.000 0.000 0.000 0.121 -0.082 -0.088 0.000
H -1.399 -0.886 -2.757 0.159 -0.108 -0.104 -2.907 1.935 1.876 0.433
H 1.183 2.263 -0.941 0.000 0.000 0.000 -0.006 -0.013 0.020 0.000
H 0.184 2.205 0.506 0.000 0.000 0.000 -0.007 0.001 -0.001 0.000
H 2.606 1.664 0.998 0.000 0.000 0.000 -0.011 -0.007 -0.009 0.000
H 2.502 0.281 -0.075 0.000 0.000 0.000 -0.002 -0.003 -0.004 0.000
H 2.404 -1.766 1.595 0.000 0.000 0.000 0.002 0.003 0.007 0.000
H 1.990 -1.300 3.259 0.000 0.000 0.000 -0.005 -0.007 0.009 0.000
H 3.355 -0.529 2.401 0.000 0.000 0.000 0.011 0.007 0.009 0.000

Sum of the work: 0.433 eV. Energy above the relaxed shape: 0.531 eV

C/N=C(/CC(=O)OC)C(C)(C)C

29
positions, displacements, forces, work
C 2.914 -1.031 0.711 0.026 -0.032 0.004 -1.042 1.130 -0.514 0.033
N 1.690 -0.404 1.261 0.021 0.019 0.022 -0.346 -0.764 -1.044 0.022
C 0.570 -0.405 0.626 0.022 -0.001 -0.008 -0.307 -0.224 0.511 0.005
C -0.551 0.251 1.427 -0.006 -0.022 -0.010 0.647 0.907 0.280 0.013
C -0.878 1.642 0.926 0.037 0.009 0.020 -0.934 0.845 -1.366 0.027
O -0.370 2.250 -0.002 -0.016 0.027 -0.020 0.076 -0.776 1.044 0.022
O -1.963 2.154 1.562 0.003 0.021 -0.012 0.868 -1.211 0.726 0.016
C -2.335 3.459 1.188 0.020 0.009 0.020 -1.957 -0.817 0.043 0.023
C 0.157 -1.028 -0.758 -0.035 -0.040 -0.011 1.536 1.893 0.663 0.068
C -1.329 -0.875 -1.008 -0.018 0.008 0.026 0.891 -1.280 -1.028 0.027
C 0.565 -2.475 -0.793 0.028 0.008 -0.002 -1.755 -1.536 0.035 0.031
C 0.869 -0.204 -1.860 -0.045 0.013 0.001 2.031 0.418 0.720 0.043
H 2.945 -1.179 -0.373 0.036 0.013 -0.011 -0.057 0.027 0.321 0.003
H 3.681 -0.353 0.998 -0.023 -0.031 0.046 0.865 0.419 0.039 0.016
H 3.105 -1.947 1.207 0.024 -0.012 -0.025 0.005 -0.956 0.509 0.001
H -1.477 -0.318 1.474 -0.022 0.005 -0.029 0.075 -0.008 -0.012 0.001
H -0.184 0.418 2.450 -0.014 0.004 0.001 -0.115 -0.310 -0.232 0.000
H -1.535 4.120 1.271 -0.003 -0.026 -0.036 1.213 1.242 0.541 0.028
H -3.224 3.687 1.815 -0.031 -0.027 0.013 0.852 0.129 -0.415 0.018
H -2.609 3.439 0.155 0.039 -0.013 0.033 -0.381 0.158 -0.691 0.020
H -1.494 -1.310 -1.998 0.012 -0.006 0.023 -0.239 0.150 0.032 0.002
H -1.642 0.132 -1.023 0.015 -0.017 0.025 -0.368 1.089 0.037 0.012
H -1.881 -1.455 -0.320 0.024 -0.008 -0.005 -0.809 -0.499 0.769 0.010
H 1.606 -2.694 -0.682 0.008 -0.014 -0.001 0.578 0.187 -0.055 -0.001
H 0.042 -3.034 0.039 0.031 -0.014 0.039 0.442 0.496 -0.859 0.013
H 0.209 -2.919 -1.755 -0.007 -0.023 -0.007 0.317 0.197 0.663 0.006
H 0.604 0.874 -1.851 -0.021 0.042 -0.015 0.018 -0.751 0.187 0.017
H 2.021 -0.262 -1.765 0.025 0.007 0.014 -1.886 0.120 -0.155 0.024
H 0.622 -0.616 -2.814 -0.009 0.020 0.014 -0.217 -0.281 -0.749 0.007

Sum of the work: 0.503 eV. Energy above the relaxed shape: 0.508 eV